Bond lengths and angles (calculated, isolated molecules, atoms numbered as in the SMILES, hydrogens last):

**NCN[C@@H](C(=O)O)c1ccco1**

bond: length (Å)
N1-C2: 1.437
C2-N3: 1.474
N3-C4: 1.462
C4-C5: 1.534
C5=O6: 1.200
C5-O7: 1.333
C4-C8: 1.493
C8:C9: 1.355
C9:C10: 1.433
C10:C11: 1.353
C11:O12: 1.363
O12:C8: 1.365

angle: value (degrees)
N1-C2-N3: 114.9
C2-N3-C4: 113.0
N3-C4-C5: 110.2
N3-C4-C8: 111.1
C5-C4-C8: 107.9
C4-C5-O6: 123.1
C4-C5-O7: 113.4
O6-C5-O7: 123.5
C4-C8-C9: 134.0
C4-C8-O12: 115.5
C9-C8-O12: 110.5
C8-C9-C10: 106.1
C9-C10-C11: 106.3
C10-C11-O12: 110.5

**CC(=O)/C=C/[C@@H](O)C=O**

bond: length (Å)
C1-C2: 1.504
C2=O3: 1.214
C2-C4: 1.490
C4=C5: 1.333
C5-C6: 1.499
C6-O7: 1.394
C6-C8: 1.517
C8=O9: 1.206

angle: value (degrees)
C1-C2-O3: 122.2
C1-C2-C4: 116.0
O3-C2-C4: 121.8
C2-C4-C5: 120.4
C4-C5-C6: 123.9
C5-C6-O7: 113.0
C5-C6-C8: 109.3
O7-C6-C8: 110.4
C6-C8-O9: 121.2

**Cc1c(C[C@@]2(C)NC[C@@H](OC(F)(F)F)CS2)coc1C(F)(F)F**

bond: length (Å)
C1-C2: 1.493
C2:C3: 1.443
C3-C4: 1.495
C4-C5: 1.537
C5-C6: 1.522
C5-N7: 1.450
N7-C8: 1.454
C8-C9: 1.521
C9-O10: 1.447
O10-C11: 1.334
C11-F12: 1.341
C11-F13: 1.319
C11-F14: 1.341
C9-C15: 1.519
C15-S16: 1.807
C3:C17: 1.357
C17:O18: 1.354
O18:C19: 1.358
C19-C20: 1.486
C20-F21: 1.335
C20-F22: 1.337
C20-F23: 1.339
C19:C2: 1.359
S16-C5: 1.852

angle: value (degrees)
C1-C2-C3: 126.2
C1-C2-C19: 128.9
C3-C2-C19: 104.8
C2-C3-C4: 127.8
C2-C3-C17: 106.0
C4-C3-C17: 126.2
C3-C4-C5: 114.6
C4-C5-C6: 111.1
C4-C5-N7: 108.6
C4-C5-S16: 103.9
C6-C5-N7: 110.8
C6-C5-S16: 110.0
N7-C5-S16: 112.2
C5-N7-C8: 115.7

**c1ccc(C[C@@H]2CC[C@H]2c2ccncc2)cc1**

bond: length (Å)
C1:C2: 1.392
C2:C3: 1.389
C3:C4: 1.397
C4-C5: 1.506
C5-C6: 1.520
C6-C7: 1.543
C7-C8: 1.544
C8-C9: 1.549
C9-C10: 1.495
C10:C11: 1.391
C11:C12: 1.390
C12:N13: 1.335
N13:C14: 1.336
C14:C15: 1.388
C4:C16: 1.393
C16:C17: 1.392
C17:C1: 1.389
C9-C6: 1.553
C15:C10: 1.395

angle: value (degrees)
C2-C1-C17: 119.6
C1-C2-C3: 120.1
C2-C3-C4: 120.8
C3-C4-C5: 120.7
C3-C4-C16: 118.5
C5-C4-C16: 120.8
C4-C5-C6: 111.1
C5-C6-C7: 120.2
C5-C6-C9: 117.7
C7-C6-C9: 88.4
C6-C7-C8: 88.1
C7-C8-C9: 88.5
C8-C9-C10: 120.7
C8-C9-C6: 87.6

**C=C(c1cnc2c(c1)C[C@@H](Oc1cccs1)C2)P(C)C**

bond: length (Å)
C1=C2: 1.341
C2-C3: 1.480
C3:C4: 1.399
C4:N5: 1.338
N5:C6: 1.328
C6:C7: 1.394
C7:C8: 1.382
C7-C9: 1.502
C9-C10: 1.534
C10-O11: 1.432
O11-C12: 1.349
C12:C13: 1.367
C13:C14: 1.428
C14:C15: 1.360
C15:S16: 1.721
C10-C17: 1.536
C2-P18: 1.827
P18-C19: 1.830
P18-C20: 1.839
C8:C3: 1.400
S16:C12: 1.726
C17-C6: 1.504

angle: value (degrees)
C1-C2-C3: 120.9
C1-C2-P18: 124.2
C3-C2-P18: 114.9
C2-C3-C4: 120.2
C2-C3-C8: 121.8
C4-C3-C8: 118.0
C3-C4-N5: 124.6
C4-N5-C6: 115.9
N5-C6-C7: 124.6
N5-C6-C17: 124.5
C7-C6-C17: 110.9
C6-C7-C8: 119.0
C6-C7-C9: 110.3
C8-C7-C9: 130.7